# Calculated molecules in contact (gas phase, best geometry found, against the relaxed molecules far apart, ±0.1 kcal/mol)

pair: interaction energy (kcal/mol) | closest contact
[SiH3]CC1CCC1 with phenol (Oc1ccccc1): -4.5 | H···H 2.66 Å
naphthalene (c1ccc2ccccc2c1) with ethylene glycol (OCCO): -5.7 | C···H 2.48 Å